# Enthalpies of homolysis, computed (isolated molecules, 298.15 K, machine-learned potential, ±0.5 kcal/mol)

## C#Cc1ccc2nc[nH]c2c1

| bond | radicals formed | enthalpy of homolysis (kcal/mol) |
| --- | --- | --- |
| N-H | C#Cc1ccc2c(c1)[N]C=N2 + [H] | 101.1 |
| C-H | C#Cc1[c]cc2nc[nH]c2c1 + [H] | 114.3 |
| C-H | C#Cc1[c]c2[nH]cnc2cc1 + [H] | 114.7 |
| C-H | C#Cc1c[c]c2nc[nH]c2c1 + [H] | 114.7 |
| C-H | C#Cc1ccc2n[c][nH]c2c1 + [H] | 115.9 |
| C-H | [C]#Cc1ccc2nc[nH]c2c1 + [H] | 129.1 |
| C-C | [C]#C + [c]1ccc2nc[nH]c2c1 | 140.2 |

## C#Cc1nc2ccc(Br)cc2[nH]1

| bond | radicals formed | enthalpy of homolysis (kcal/mol) |
| --- | --- | --- |
| C-Br | C#Cc1nc2cc[c]cc2[nH]1 + [Br] | 82.2 |
| N-H | C#CC1=Nc2ccc(Br)cc2[N]1 + [H] | 98.9 |
| C-H | C#Cc1nc2c[c]c(Br)cc2[nH]1 + [H] | 114.4 |
| C-H | C#Cc1nc2ccc(Br)[c]c2[nH]1 + [H] | 114.9 |
| C-H | C#Cc1nc2[c]cc(Br)cc2[nH]1 + [H] | 114.9 |
| C-H | [C]#Cc1nc2ccc(Br)cc2[nH]1 + [H] | 130.1 |
| C-C | [C]#C + Brc1ccc2n[c][nH]c2c1 | 141.9 |